Conformers (calculated, isolated molecules, atoms numbered as in the SMILES, hydrogens last, machine-learned potential, ±0.1 kcal/mol):

O=C(c1nccnn1)[C@@H]1CC[C@@H]2CCCC[C@@H]2CC1:

{"conformer": "1", "shape": "O1-C2-C3-N4 -26°; O1-C2-C9-C10 115°; C11 on C12 equatorial; C18 on C17 axial", "relative_energy_kcal_per_mol": 0.00}
{"conformer": "2", "shape": "O1-C2-C3-N4 23°; O1-C2-C9-C10 24°; C11 on C12 equatorial; C18 on C17 axial", "relative_energy_kcal_per_mol": 0.11}
{"conformer": "3", "shape": "O1-C2-C3-N4 135°; O1-C2-C9-C10 126°; C11 on C12 equatorial; C18 on C17 axial", "relative_energy_kcal_per_mol": 0.15}
{"conformer": "4", "shape": "O1-C2-C3-N4 -18°; O1-C2-C9-C10 112°; C11 on C12 axial; C18 on C17 equatorial", "relative_energy_kcal_per_mol": 0.25}
{"conformer": "5", "shape": "O1-C2-C3-N4 21°; O1-C2-C9-C10 -130°; C11 on C12 axial; C18 on C17 equatorial", "relative_energy_kcal_per_mol": 1.58}

NC(=O)c1ncc(C(F)F)nc1Br:

{"conformer": "1", "shape": "H14-N1-C2-O3 176°; N1-C2-C4-N5 5°; C6-C7-C8-F9 79°", "relative_energy_kcal_per_mol": 0.00}
{"conformer": "2", "shape": "H14-N1-C2-O3 -179°; N1-C2-C4-N5 -1°; C6-C7-C8-F9 58°", "relative_energy_kcal_per_mol": 0.01}
{"conformer": "3", "shape": "H14-N1-C2-O3 177°; N1-C2-C4-N5 3°; C6-C7-C8-F9 121°", "relative_energy_kcal_per_mol": 2.54}

N#C/C(=N/[C@]1(F)[C@@H](Br)CC[C@@H]1/C=N/O)c1cnco1:

{"conformer": "1", "shape": "C3-N4-C5-F6 13°; C10-C11-C12-N13 -9°; C12-N13-O14-H27 -179°; C2-C3-C15-C16 -155°", "relative_energy_kcal_per_mol": 0.00}
{"conformer": "2", "shape": "C3-N4-C5-F6 -22°; C10-C11-C12-N13 134°; C12-N13-O14-H27 179°; C2-C3-C15-C16 155°", "relative_energy_kcal_per_mol": 0.36}
{"conformer": "3", "shape": "C3-N4-C5-F6 -40°; C10-C11-C12-N13 125°; C12-N13-O14-H27 180°; C2-C3-C15-C16 -12°", "relative_energy_kcal_per_mol": 0.65}
{"conformer": "4", "shape": "C3-N4-C5-F6 40°; C10-C11-C12-N13 123°; C12-N13-O14-H27 -180°; C2-C3-C15-C16 -168°", "relative_energy_kcal_per_mol": 1.12}
{"conformer": "5", "shape": "C3-N4-C5-F6 42°; C10-C11-C12-N13 9°; C12-N13-O14-H27 178°; C2-C3-C15-C16 -169°", "relative_energy_kcal_per_mol": 1.82}

N#C/C(=N/[C@@]1(F)[C@@H](/C=N\O)CC[C@H]1Br)c1cnco1:

{"conformer": "1", "shape": "C3-N4-C5-F6 16°; C5-C7-C8-N9 -161°; C8-N9-O10-H22 178°; C2-C3-C15-C16 -154°", "relative_energy_kcal_per_mol": 0.00}
{"conformer": "2", "shape": "C3-N4-C5-F6 15°; C5-C7-C8-N9 -131°; C8-N9-O10-H22 179°; C2-C3-C15-C16 -155°", "relative_energy_kcal_per_mol": 0.12}
{"conformer": "3", "shape": "C3-N4-C5-F6 13°; C5-C7-C8-N9 -112°; C8-N9-O10-H22 -180°; C2-C3-C15-C16 -153°", "relative_energy_kcal_per_mol": 0.19}
{"conformer": "4", "shape": "C3-N4-C5-F6 -45°; C5-C7-C8-N9 -107°; C8-N9-O10-H22 -177°; C2-C3-C15-C16 1°", "relative_energy_kcal_per_mol": 0.54}